## Bond dissociation enthalpies of CP(C)c1nnn[nH]1, calculated (isolated molecules, 298.15 K, ±0.5 kcal/mol)

| bond | radicals formed | bond dissociation enthalpy (kcal/mol) |
| --- | --- | --- |
| C-P | methyl radical ([CH3]) + C[P]c1nnn[nH]1 | 72.1 |
| C-P | C[P]C + [c]1nnn[nH]1 | 96.8 |
| C-H | [CH2]P(C)c1nnn[nH]1 + hydrogen atom ([H]) | 99.7 |
| N-H | CP(C)C1=NN=N[N]1 + hydrogen atom ([H]) | 101.9 |